Calculated bond dissociation enthalpies (gas phase, 298.15 K, some bonds left out, machine-learned potential, ±2 kJ/mol)

COC(CC(C)=O)C(=O)O

bond: radicals formed; bond dissociation enthalpy (kJ/mol)
C-O: [CH3] + CC(=O)CC([O])C(=O)O; 352
C-O: C[O] + CC(=O)C[CH]C(=O)O; 331
C-C: CO[CH]C(=O)O + [CH2]C(C)=O; 308
C-C: [CH2]C(OC)C(=O)O + C[C]=O; 358
C-C: COC(C[C]=O)C(=O)O + [CH3]; 361
C-C: CO[CH]CC(C)=O + O=[C]O; 363
C-O: COC([C]=O)CC(C)=O + [OH]; 455
C-H: [CH2]OC(CC(C)=O)C(=O)O + [H]; 409
C-H: CO[C](CC(C)=O)C(=O)O + [H]; 366
C-H: COC([CH]C(C)=O)C(=O)O + [H]; 390
C-H: [CH2]C(=O)CC(OC)C(=O)O + [H]; 404
O-H: COC(CC(C)=O)C([O])=O + [H]; 461

COC(CC(F)(F)F)C(=O)O

C-O: [CH3] + [O]C(CC(F)(F)F)C(=O)O; 356
C-O: C[O] + O=C(O)[CH]CC(F)(F)F; 324
C-C: CO[CH]C(=O)O + [CH2]C(F)(F)F; 331
C-C: [CH2]C(OC)C(=O)O + F[C](F)F; 418
C-F: COC(C[C](F)F)C(=O)O + [F]; 531
C-C: CO[CH]CC(F)(F)F + O=[C]O; 352
C-O: COC([C]=O)CC(F)(F)F + [OH]; 453
C-H: [CH2]OC(CC(F)(F)F)C(=O)O + [H]; 412
C-H: CO[C](CC(F)(F)F)C(=O)O + [H]; 359
C-H: COC([CH]C(F)(F)F)C(=O)O + [H]; 435

COC(CC=O)C(=O)O

C-O: [CH3] + [O]C(CC=O)C(=O)O; 356
C-O: C[O] + O=CC[CH]C(=O)O; 329
C-C: CO[CH]C(=O)O + [CH2]C=O; 300
C-C: [CH2]C(OC)C(=O)O + [CH]=O; 355
C-C: CO[CH]CC=O + O=[C]O; 361
C-O: COC([C]=O)CC=O + [OH]; 455
C-H: [CH2]OC(CC=O)C(=O)O + [H]; 410
C-H: CO[C](CC=O)C(=O)O + [H]; 365
C-H: COC([CH]C=O)C(=O)O + [H]; 393
C-H: COC(C[C]=O)C(=O)O + [H]; 378
O-H: COC(CC=O)C([O])=O + [H]; 462

COC(CCN)C(=O)O

C-O: [CH3] + NCCC([O])C(=O)O; 361
C-O: C[O] + NCC[CH]C(=O)O; 331
C-C: CO[CH]C(=O)O + [CH2]CN; 335
C-C: [CH2]C(OC)C(=O)O + [CH2]N; 355
C-N: [CH2]CC(OC)C(=O)O + [NH2]; 363
C-C: CO[CH]CCN + O=[C]O; 365
C-O: COC([C]=O)CCN + [OH]; 458
C-H: [CH2]OC(CCN)C(=O)O + [H]; 409
C-H: CO[C](CCN)C(=O)O + [H]; 363
C-H: COC([CH]CN)C(=O)O + [H]; 414
C-H: COC(C[CH]N)C(=O)O + [H]; 381
N-H: COC(CC[NH])C(=O)O + [H]; 422
O-H: COC(CCN)C([O])=O + [H]; 464

COCC(N)C(=O)O

C-O: [CH3] + NC(C[O])C(=O)O; 355
C-O: C[O] + [CH2]C(N)C(=O)O; 366
C-C: [CH2]OC + N[CH]C(=O)O; 286
C-N: COC[CH]C(=O)O + [NH2]; 346
C-C: COC[CH]N + O=[C]O; 359
C-O: COCC(N)[C]=O + [OH]; 456
C-H: [CH2]OCC(N)C(=O)O + [H]; 406
C-H: CO[CH]C(N)C(=O)O + [H]; 400
C-H: COC[C](N)C(=O)O + [H]; 335
N-H: COCC([NH])C(=O)O + [H]; 425
O-H: COCC(N)C([O])=O + [H]; 457

COCCC(B(O)O)C(=O)O

C-O: [CH3] + [O]CCC(B(O)O)C(=O)O; 354
C-O: C[O] + [CH2]CC(B(O)O)C(=O)O; 361
C-C: [CH2]OC + [CH2]C(B(O)O)C(=O)O; 360
C-C: [CH2]COC + O=C(O)[CH]B(O)O; 349
C-B: COCC[CH]C(=O)O + O[B]O; 413
B-O: COCCC([B]O)C(=O)O + [OH]; 629
C-C: COCC[CH]B(O)O + O=[C]O; 365
C-O: COCCC([C]=O)B(O)O + [OH]; 460
C-H: [CH2]OCCC(B(O)O)C(=O)O + [H]; 405
C-H: CO[CH]CC(B(O)O)C(=O)O + [H]; 401
C-H: COC[CH]C(B(O)O)C(=O)O + [H]; 410
C-H: COCC[C](B(O)O)C(=O)O + [H]; 369
O-H: COCCC(B([O])O)C(=O)O + [H]; 490
O-H: COCCC(B(O)O)C([O])=O + [H]; 460

COc1ccc(CC(C#N)C(=O)O)cc1

C-O: [CH3] + N#CC(Cc1ccc([O])cc1)C(=O)O; 274
C-O: C[O] + N#CC(Cc1cc[c]cc1)C(=O)O; 428
C-C: COc1cc[c]cc1 + [CH2]C(C#N)C(=O)O; 445
C-C: [CH2]c1ccc(OC)cc1 + N#C[CH]C(=O)O; 285
C-C: COc1ccc(C[CH]C(=O)O)cc1 + [C]#N; 459
C-C: COc1ccc(C[CH]C#N)cc1 + O=[C]O; 339
C-O: COc1ccc(CC([C]=O)C#N)cc1 + [OH]; 459
C-H: [CH2]Oc1ccc(CC(C#N)C(=O)O)cc1 + [H]; 409
C-H: COc1[c]cc(CC(C#N)C(=O)O)cc1 + [H]; 472
C-H: COc1c[c]c(CC(C#N)C(=O)O)cc1 + [H]; 471
C-H: COc1ccc([CH]C(C#N)C(=O)O)cc1 + [H]; 375
C-H: COc1ccc(C[C](C#N)C(=O)O)cc1 + [H]; 362
O-H: COc1ccc(CC(C#N)C([O])=O)cc1 + [H]; 464

COc1ccc(CCC(=O)O)cc1

C-O: [CH3] + [O]c1ccc(CCC(=O)O)cc1; 268
C-O: C[O] + O=C(O)CCc1cc[c]cc1; 426
C-C: COc1cc[c]cc1 + [CH2]CC(=O)O; 434
C-C: [CH2]c1ccc(OC)cc1 + [CH2]C(=O)O; 309
C-C: [CH2]Cc1ccc(OC)cc1 + O=[C]O; 393
C-O: COc1ccc(CC[C]=O)cc1 + [OH]; 458
C-H: [CH2]Oc1ccc(CCC(=O)O)cc1 + [H]; 408
C-H: COc1[c]cc(CCC(=O)O)cc1 + [H]; 470
C-H: COc1c[c]c(CCC(=O)O)cc1 + [H]; 469
C-H: COc1ccc([CH]CC(=O)O)cc1 + [H]; 371
C-H: COc1ccc(C[CH]C(=O)O)cc1 + [H]; 394
O-H: COc1ccc(CCC([O])=O)cc1 + [H]; 459